Effects of one substituent (calculated, isolated molecules, 298.15 K, from a machine-learned potential, ±0.02 eV):

Addition of methanol to the carbonyl group with CO:

substituent      molecule                       product                           reaction enthalpy (eV)
difluoromethyl   O=C(CC(F)F)CC(O)[SiH3]         COC(O)(CC(F)F)CC(O)[SiH3]         -0.432
acetoxy          CC(=O)OCC(=O)CC(O)[SiH3]       COC(O)(COC(C)=O)CC(O)[SiH3]       -0.411
4-methoxyphenyl  COc1ccc(CC(=O)CC(O)[SiH3])cc1  COc1ccc(CC(O)(CC(O)[SiH3])OC)cc1  -0.389
H                CC(=O)CC(O)[SiH3]              COC(C)(O)CC(O)[SiH3]              -0.339
cyanomethyl      N#CCCC(=O)CC(O)[SiH3]          COC(O)(CCC#N)CC(O)[SiH3]          -0.312
methylthio       CSCC(=O)CC(O)[SiH3]            COC(O)(CSC)CC(O)[SiH3]            -0.288

Bond dissociation enthalpy:

substituent     molecule                 product                          bond dissociation enthalpy (eV)
trimethylsilyl  COC(=O)CC(O)[Si](C)(C)C  COC(=O)CC([O])[Si](C)(C)C + [H]  4.214
mercapto        COC(=O)CC(O)S            COC(=O)CC([O])S + [H]            4.569
acetyl          COC(=O)CC(O)C(C)=O       COC(=O)CC([O])C(C)=O + [H]       4.626
H               COC(=O)CCO               COC(=O)CC[O] + [H]               4.675
cyclobutyl      COC(=O)CC(O)C1CCC1       COC(=O)CC([O])C1CCC1 + [H]       4.692
carbamoyl       COC(=O)CC(O)C(N)=O       COC(=O)CC([O])C(N)=O + [H]       4.695
2-hydroxyethyl  COC(=O)CC(O)CCO          COC(=O)CC([O])CCO + [H]          4.708
4-methylphenyl  COC(=O)CC(O)c1ccc(C)cc1  COC(=O)CC([O])c1ccc(C)cc1 + [H]  4.727
methyl          COC(=O)CC(C)O            COC(=O)CC(C)[O] + [H]            4.732
propargyl       C#CCC(O)CC(=O)OC         C#CCC([O])CC(=O)OC + [H]         4.752

Deprotonation enthalpy:

substituent     molecule                        product                             deprotonation enthalpy (eV)
methylsulfonyl  CS(=O)(=O)C(=O)CCC(=O)C(=O)O    CS(=O)(=O)C(=O)C[CH-]C(=O)C(=O)O    14.084
cyano           N#CC(=O)CCC(=O)C(=O)O           N#CC(=O)C[CH-]C(=O)C(=O)O           14.136
formyl          O=CC(=O)CCC(=O)C(=O)O           O=CC(=O)C[CH-]C(=O)C(=O)O           14.167
acetoxy         CC(=O)OC(=O)CCC(=O)C(=O)O       CC(=O)OC(=O)C[CH-]C(=O)C(=O)O       14.177
4-chlorophenyl  O=C(O)C(=O)CCC(=O)c1ccc(Cl)cc1  O=C(O)C(=O)[CH-]CC(=O)c1ccc(Cl)cc1  14.181
2-hydroxyethyl  O=C(CCO)CCC(=O)C(=O)O           O=C(C[CH-]C(=O)C(=O)O)CCO           14.236
carboxy         O=C(O)C(=O)CCC(=O)C(=O)O        O=C(O)C(=O)[CH-]CC(=O)C(=O)O        14.349
isopropenyl     C=C(C)C(=O)CCC(=O)C(=O)O        C=C(C)C(=O)C[CH-]C(=O)C(=O)O        14.382
H               O=CCCC(=O)C(=O)O                O=CC[CH-]C(=O)C(=O)O                14.398